Calculated electron affinities of radicals (isolated molecules, 298.15 K, ±0.02 eV)

{"radical": "[O]C1CC2NCC2O1", "anion": "[O-]C1CC2NCC2O1", "electron_affinity_ev": 2.580}
{"radical": "[O]C1CC2SCNC2O1", "anion": "[O-]C1CC2SCNC2O1", "electron_affinity_ev": 2.744}